# Geometry, computed (gas phase, Å, at the energy minimum)

## C[C@@H](F)[C@H]1CCCc2cnccc2C[C@H]1N(C)C, C15H23FN2

Rotational constants (GHz): 0.639, 0.306, 0.274

41
C[C@@H](F)[C@H]1CCCc2cnccc2C[C@H]1N(C)C
C -1.287 2.279 -1.976
C -1.943 1.363 -0.973
F -2.847 0.541 -1.656
C -0.990 0.519 -0.133
C -1.783 -0.425 0.799
C -1.489 -0.257 2.289
C -0.148 -0.823 2.773
C 1.072 -0.047 2.351
C 1.670 0.822 3.267
N 2.744 1.575 3.027
C 3.286 1.465 1.812
C 2.782 0.629 0.828
C 1.650 -0.144 1.081
C 1.064 -0.976 -0.020
C 0.163 -0.114 -0.937
N -0.247 -0.771 -2.174
C -1.071 -1.956 -2.032
C 0.875 -1.025 -3.055
H -2.041 2.893 -2.464
H -0.768 1.692 -2.729
H -0.578 2.938 -1.474
H -2.557 1.947 -0.281
H -0.497 1.254 0.513
H -1.623 -1.469 0.529
H -2.847 -0.246 0.641
H -1.550 0.801 2.559
H -2.277 -0.766 2.848
H -0.064 -1.862 2.446
H -0.163 -0.845 3.864
H 1.248 0.908 4.262
H 4.164 2.070 1.624
H 3.271 0.576 -0.137
H 1.876 -1.388 -0.620
H 0.500 -1.815 0.383
H 0.789 0.722 -1.265
H -1.309 -2.327 -3.029
H -2.008 -1.709 -1.543
H -0.576 -2.771 -1.484
H 0.498 -1.317 -4.035
H 1.545 -1.825 -2.706
H 1.464 -0.115 -3.174

## C[C@@H](F)[C@@H]1CN(/C(=N\O)N(C)C)[C@@H](Cl)N1, C8H16ClFN4O

Rotational constants (GHz): 0.682, 0.362, 0.329

31
C[C@@H](F)[C@@H]1CN(/C(=N\O)N(C)C)[C@@H](Cl)N1
C 3.578 -1.660 -0.353
C 2.075 -1.758 -0.348
F 1.719 -3.104 -0.463
C 1.435 -1.228 0.924
C -0.093 -1.324 0.895
N -0.451 0.040 0.516
C -1.685 0.478 0.058
N -2.827 -0.082 0.236
O -2.761 -1.125 1.189
N -1.635 1.665 -0.669
C -0.773 1.647 -1.845
C -2.919 2.287 -0.939
C 0.475 0.913 1.096
Cl 0.026 1.293 2.902
N 1.710 0.216 1.031
H 3.991 -2.214 0.489
H 3.880 -0.618 -0.278
H 3.980 -2.076 -1.274
H 1.641 -1.240 -1.206
H 1.840 -1.780 1.774
H -0.495 -1.584 1.871
H -0.456 -2.034 0.159
H -3.679 -1.395 1.237
H 0.184 1.191 -1.606
H -1.232 1.090 -2.670
H -0.601 2.671 -2.169
H -3.510 1.719 -1.663
H -2.733 3.284 -1.334
H -3.488 2.361 -0.017
H 0.476 1.906 0.668
H 2.326 0.459 1.791

## C[C@@H](F)[C@@H]1CN(/C(=N\O)N(C)C)[C@H](Cl)N1, C8H16ClFN4O

Rotational constants (GHz): 0.785, 0.381, 0.331

31
C[C@@H](F)[C@@H]1CN(/C(=N\O)N(C)C)[C@H](Cl)N1
C -1.327 3.671 0.384
C -1.000 2.407 -0.367
F -1.231 2.628 -1.730
C 0.464 1.987 -0.265
C 0.711 0.619 -0.904
N 0.766 -0.269 0.259
C 0.800 -1.653 0.164
N 1.501 -2.446 0.895
O 2.403 -1.737 1.723
N 0.041 -2.188 -0.867
C -1.389 -1.904 -0.799
C 0.311 -3.577 -1.194
C 0.707 0.441 1.450
Cl -1.093 0.250 2.265
N 0.948 1.771 1.096
H -1.280 3.497 1.458
H -2.340 3.988 0.144
H -0.637 4.470 0.114
H -1.658 1.594 -0.060
H 1.058 2.762 -0.749
H 1.661 0.585 -1.436
H -0.085 0.352 -1.594
H 2.865 -2.457 2.156
H -1.825 -2.034 -1.788
H -1.557 -0.885 -0.462
H -1.891 -2.576 -0.096
H -0.202 -3.809 -2.125
H -0.038 -4.260 -0.414
H 1.380 -3.721 -1.321
H 1.279 0.049 2.274
H 0.658 2.443 1.788

## C[C@@H](F)OC(=O)[C@]1(C#Cc2cccc(CCO)c2)CNCN[C@@H]1O, C17H21FN2O4

Rotational constants (GHz): 0.297, 0.152, 0.109

45
C[C@@H](F)OC(=O)[C@]1(C#Cc2cccc(CCO)c2)CNCN[C@@H]1O
C -0.572 2.877 2.304
C -0.143 3.362 0.953
F 0.680 4.451 1.084
O 0.605 2.333 0.339
C 0.711 2.382 -1.004
O 0.232 3.256 -1.681
C 1.496 1.187 -1.525
C 0.760 -0.011 -1.125
C 0.111 -0.951 -0.731
C -0.700 -1.999 -0.192
C -0.699 -3.282 -0.740
C -1.507 -4.263 -0.180
C -2.311 -3.970 0.916
C -2.325 -2.690 1.474
C -3.214 -2.405 2.661
C -2.791 -1.240 3.543
O -2.994 0.035 2.941
C -1.514 -1.711 0.910
C 2.927 1.173 -0.914
N 3.743 0.116 -1.477
C 3.792 0.219 -2.918
N 2.446 0.175 -3.500
C 1.620 1.262 -3.068
O 2.191 2.498 -3.466
H -1.103 3.674 2.819
H -1.230 2.016 2.207
H 0.305 2.597 2.883
H -0.960 3.654 0.298
H -0.071 -3.499 -1.592
H -1.507 -5.261 -0.595
H -2.931 -4.746 1.347
H -3.260 -3.301 3.284
H -4.239 -2.226 2.317
H -3.325 -1.293 4.495
H -1.725 -1.296 3.755
H -3.935 0.143 2.787
H -1.511 -0.709 1.312
H 3.400 2.131 -1.134
H 2.856 1.055 0.164
H 3.338 -0.780 -1.227
H 4.315 1.147 -3.164
H 4.357 -0.619 -3.318
H 2.495 0.176 -4.510
H 0.628 1.147 -3.510
H 1.560 3.185 -3.225

## CC(C)[C@@H]1CC[C@@H](C(F)(F)F)[C@@H]1O[C@H](C)F, C11H18F4O

Rotational constants (GHz): 0.569, 0.430, 0.311

34
CC(C)[C@@H]1CC[C@@H](C(F)(F)F)[C@@H]1O[C@H](C)F
C 1.493 -2.066 0.954
C 1.748 -1.020 -0.125
C 2.742 -1.552 -1.152
C 0.446 -0.603 -0.801
C 0.551 0.484 -1.872
C -0.910 0.836 -2.153
C -1.613 0.702 -0.786
C -2.936 -0.005 -0.887
F -3.568 -0.041 0.296
F -3.759 0.600 -1.753
F -2.801 -1.276 -1.295
C -0.624 -0.045 0.138
O 0.004 0.887 1.023
C -0.725 1.156 2.160
C -0.089 2.298 2.895
F -0.714 0.032 2.984
H 1.024 -2.954 0.523
H 2.432 -2.378 1.413
H 0.847 -1.685 1.743
H 2.176 -0.133 0.348
H 3.657 -1.882 -0.660
H 2.324 -2.408 -1.685
H 3.013 -0.796 -1.887
H 0.002 -1.491 -1.270
H 1.072 0.152 -2.767
H 1.087 1.344 -1.465
H -1.330 0.113 -2.853
H -1.046 1.825 -2.583
H -1.829 1.680 -0.357
H -1.106 -0.825 0.728
H -1.780 1.328 1.929
H 0.948 2.049 3.109
H -0.617 2.478 3.827
H -0.121 3.196 2.283